## Dog cut from potassium bromide, K30Br30, computed

Root-mean-square spreads of the atoms along three axes (Å): as cut 8.8 × 4.2 × 2.2, relaxed 7.4 × 3.0 × 2.4

Energy released: 12.8 eV, ±2%

As cut (Å):
Br -12.83 -0.02 3.19
Br -9.59 -3.22 -9.58
K -9.61 -3.18 -6.38
Br -9.60 -3.14 -3.19
K -9.56 -3.20 0.03
K -9.59 0.02 -9.59
Br -9.57 0.02 -6.38
K -9.59 0.00 -3.18
Br -9.62 0.02 -0.00
K -9.58 -0.03 3.21
Br -9.61 3.22 -9.58
K -9.60 3.19 -6.42
Br -9.61 3.20 -3.19
K -9.60 3.19 0.01
Br -6.38 -3.18 -6.39
K -6.42 -3.21 -3.21
Br -6.35 -3.18 -0.02
Br -6.41 0.00 -3.17
K -6.41 -0.01 0.00
Br -6.38 -0.01 3.22
K -6.38 3.20 -9.62
Br -6.41 3.18 -6.39
K -6.39 3.22 -3.21
Br -6.39 3.23 0.01
K -3.19 0.04 -3.19
Br -3.19 -0.00 0.01
K -3.17 0.02 3.21
K -3.20 3.19 -0.01
Br 0.01 -0.02 -3.20
K -0.01 -0.02 0.01
Br 0.01 0.00 3.22
Br -0.01 3.21 0.00
K 3.22 -0.01 -3.21
Br 3.21 0.02 -0.00
K 3.23 0.00 3.20
K 3.20 3.23 -0.00
Br 6.39 0.02 -3.21
K 6.40 -0.01 0.02
Br 6.39 -0.03 3.22
Br 6.41 3.21 0.02
Br 9.62 -3.22 -9.63
K 9.59 -3.17 -6.37
Br 9.60 -3.25 -3.21
K 9.58 -3.21 0.02
K 9.60 0.01 -9.60
Br 9.65 -0.02 -6.41
K 9.56 -0.03 -3.21
Br 9.59 0.02 0.01
K 9.60 -0.01 3.18
Br 9.60 3.23 -9.60
K 9.59 3.20 -6.42
Br 9.61 3.22 -3.18
K 9.58 3.21 0.01
K 12.79 0.01 0.00
Br 12.80 -0.01 3.21
K 12.80 -0.03 6.38
K 12.79 3.19 3.17
Br 12.78 3.18 6.41
Br 16.02 -0.01 6.40
K 16.00 3.25 6.42

Relaxed (Å):
Br (-6.78, 3.44, 4.24); Br (-8.27, -2.47, -8.20); K (-7.00, -2.47, -5.30); Br (-7.66, -4.50, -0.22); K (-6.03, -3.58, 2.16); K (-10.98, -1.87, -6.87); Br (-9.86, -1.89, -3.95); K (-8.56, -1.54, -0.97); Br (-6.72, -0.55, 2.00); K (-4.58, 1.60, 3.35); Br (-10.65, 1.20, -7.33); K (-9.47, 1.18, -4.45); Br (-8.89, 1.71, -1.40); K (-7.93, 2.47, 1.56); Br (-4.25, -4.00, -4.94); K (-5.03, -4.38, -1.95); Br (-3.30, -3.42, 0.59); Br (-5.72, -1.26, -2.43); K (-4.20, -0.34, 0.11); Br (-1.68, 0.67, 1.97); K (-7.80, 0.56, -8.38); Br (-6.30, 0.94, -5.62); K (-5.98, 1.88, -2.59); Br (-4.98, 2.83, 0.24); K (-3.37, -1.01, -4.72); Br (-1.91, 0.78, -2.15); K (-0.83, -1.68, -0.10); K (-1.94, 3.16, 0.06); Br (-0.90, 0.14, -6.33); K (-0.86, 2.63, -4.54); Br (1.50, -1.73, -2.21); Br (0.20, 4.40, -1.91); K (1.89, -0.84, -5.33); Br (2.34, 2.38, -4.69); K (1.47, 1.39, -1.71); K (2.73, 5.25, -3.47); Br (5.11, -1.18, -4.80); K (5.38, 1.90, -3.94); Br (4.61, 1.12, -0.92); Br (5.63, 4.87, -2.46); Br (11.22, -1.97, -3.60); K (10.75, -2.54, -0.57); Br (7.57, -2.13, -0.81); K (4.55, -1.93, -1.81); K (11.67, 1.13, -3.24); Br (11.28, 0.60, -0.07); K (8.18, -1.54, -4.08); Br (8.50, 1.62, -3.56); K (5.55, 3.68, 0.55); Br (11.93, 4.21, -2.63); K (11.87, 3.71, 0.43); Br (8.67, 4.25, 0.51); K (8.85, 4.70, -2.69); K (8.08, 1.06, -0.43); Br (6.84, 1.28, 2.59); K (7.50, -1.79, 2.38); K (8.96, 3.35, 3.52); Br (11.99, 2.95, 3.52); Br (10.46, -2.62, 2.62); K (12.17, -0.07, 2.87)


## Dumbbell cut from table salt, Na16Cl16

Root-mean-square spreads of the atoms along three axes (Å): as cut 6.1 × 1.9 × 1.4, relaxed 4.1 × 1.9 × 1.9

Energy released: 7.1 eV, ±2%